Computed proton affinities (isolated molecules, 298.15 K, ±0.5 kcal/mol):

CSCOC(=O)Cc1ccccc1:

ion formed	atom	proton affinity (kcal/mol)
CSCOC(=[OH+])Cc1ccccc1	O	206.1
C[SH+]COC(=O)Cc1ccccc1	S	200.6
CSC[OH+]C(=O)Cc1ccccc1	O	188.7

C[Si](C)(C)CC(=O)OCB(O)O:

ion formed	atom	proton affinity (kcal/mol)
C[Si](C)(C)CC(=[OH+])OCB(O)O	O	209.4
C[Si](C)(C)CC(=O)[OH+]CB(O)O	O	193.8
C[Si](C)(C)CC(=O)OCB(O)[OH2+]	O	182.1

C[Si](C)(C)CC(=O)OCCN:

ion formed	atom	proton affinity (kcal/mol)
C[Si](C)(C)CC(=O)OCC[NH3+]	N	228.6